Bond dissociation enthalpy by substituent, computed (isolated molecules, 298.15 K, from a machine-learned potential, ±2 kJ/mol):

{"substituent": "H", "molecule": "C=C(C)CCCO", "product": "C=C(C)[CH]CCO + [H]", "bond_dissociation_enthalpy_kj_per_mol": 362}
{"substituent": "allyl", "molecule": "C=CCC(CO)CC(=C)C", "product": "C=CCC([CH]C(=C)C)CO + [H]", "bond_dissociation_enthalpy_kj_per_mol": 363}
{"substituent": "4-fluorophenyl", "molecule": "C=C(C)CC(CO)c1ccc(F)cc1", "product": "C=C(C)[CH]C(CO)c1ccc(F)cc1 + [H]", "bond_dissociation_enthalpy_kj_per_mol": 364}
{"substituent": "4-(trifluoromethyl)phenyl", "molecule": "C=C(C)CC(CO)c1ccc(C(F)(F)F)cc1", "product": "C=C(C)[CH]C(CO)c1ccc(C(F)(F)F)cc1 + [H]", "bond_dissociation_enthalpy_kj_per_mol": 365}
{"substituent": "2-hydroxyethyl", "molecule": "C=C(C)CC(CO)CCO", "product": "C=C(C)[CH]C(CO)CCO + [H]", "bond_dissociation_enthalpy_kj_per_mol": 367}
{"substituent": "cyclopropyl", "molecule": "C=C(C)CC(CO)C1CC1", "product": "C=C(C)[CH]C(CO)C1CC1 + [H]", "bond_dissociation_enthalpy_kj_per_mol": 371}
{"substituent": "cyclobutyl", "molecule": "C=C(C)CC(CO)C1CCC1", "product": "C=C(C)[CH]C(CO)C1CCC1 + [H]", "bond_dissociation_enthalpy_kj_per_mol": 375}

{"substituent": "tert-butyl", "molecule": "CC(C)(C)CC(N)(C#N)CCO", "product": "CC(C)(C)C[C](N)CCO + [C]#N", "bond_dissociation_enthalpy_kj_per_mol": 451}
{"substituent": "isopropenyl", "molecule": "C=C(C)CC(N)(C#N)CCO", "product": "C=C(C)C[C](N)CCO + [C]#N", "bond_dissociation_enthalpy_kj_per_mol": 453}
{"substituent": "4-pyridyl", "molecule": "N#CC(N)(CCO)Cc1ccncc1", "product": "[C]#N + N[C](CCO)Cc1ccncc1", "bond_dissociation_enthalpy_kj_per_mol": 463}
{"substituent": "cyclopropyl", "molecule": "N#CC(N)(CCO)CC1CC1", "product": "[C]#N + N[C](CCO)CC1CC1", "bond_dissociation_enthalpy_kj_per_mol": 463}
{"substituent": "H", "molecule": "CC(N)(C#N)CCO", "product": "C[C](N)CCO + [C]#N", "bond_dissociation_enthalpy_kj_per_mol": 465}
{"substituent": "2-oxopropyl", "molecule": "CC(=O)CCC(N)(C#N)CCO", "product": "CC(=O)CC[C](N)CCO + [C]#N", "bond_dissociation_enthalpy_kj_per_mol": 467}

{"substituent": "H", "molecule": "CC#CCSSC", "product": "[CH2]C#CC + CS[S]", "bond_dissociation_enthalpy_kj_per_mol": 194}
{"substituent": "methyl", "molecule": "CC#CCSSCC", "product": "[CH2]C#CC + CCS[S]", "bond_dissociation_enthalpy_kj_per_mol": 195}
{"substituent": "4-chlorophenyl", "molecule": "CC#CCSSCc1ccc(Cl)cc1", "product": "[CH2]C#CC + [S]SCc1ccc(Cl)cc1", "bond_dissociation_enthalpy_kj_per_mol": 202}
{"substituent": "bromo", "molecule": "CC#CCSSCBr", "product": "[CH2]C#CC + [S]SCBr", "bond_dissociation_enthalpy_kj_per_mol": 202}
{"substituent": "methylsulfonyl", "molecule": "CC#CCSSCS(C)(=O)=O", "product": "[CH2]C#CC + CS(=O)(=O)CS[S]", "bond_dissociation_enthalpy_kj_per_mol": 209}
{"substituent": "nitro", "molecule": "CC#CCSSC[N+](=O)[O-]", "product": "[CH2]C#CC + O=[N+]([O-])CS[S]", "bond_dissociation_enthalpy_kj_per_mol": 216}